# Computed interaction energies (gas phase, molecules kept rigid in the shapes that they have in contact, zero with the same shapes far apart, from a machine-learned potential, ±0.4 kJ/mol)

## Brc1cccs1 and C1CO1 (ethylene oxide), S···O

| distance (Å) | interaction energy (kJ/mol) |
| --- | --- |
| 2.62 | -10 |
| 2.82 | -17 |
| 3.02 | -18 |
| 3.22 | -17 |
| 3.42 | -15 |
| 3.72 | -12 |
| 4.02 | -9 |
| 4.52 | -6 |
| 5.02 | -4 |
| 6.02 | -2 |
| 7.02 | -1 |
| 9.02 | 0 |

## [SH-] (hydrosulfide) and CN (methylamine), S···H

| distance (Å) | interaction energy (kJ/mol) |
| --- | --- |
| 2.06 | -29 |
| 2.26 | -39 |
| 2.46 | -41 |
| 2.66 | -40 |
| 2.86 | -37 |
| 3.16 | -32 |
| 3.46 | -26 |
| 3.96 | -19 |
| 4.46 | -15 |
| 5.46 | -9 |
| 6.46 | -6 |
| 8.46 | -3 |

## CSC(=O)CS and CC#N (acetonitrile), S···N

| distance (Å) | interaction energy (kJ/mol) |
| --- | --- |
| 3.37 | -13 |
| 3.57 | -23 |
| 3.77 | -25 |
| 3.97 | -24 |
| 4.17 | -21 |
| 4.47 | -17 |
| 4.77 | -13 |
| 5.27 | -9 |
| 5.77 | -6 |
| 6.77 | -3 |
| 7.77 | -2 |
| 9.77 | -1 |